# Conformers (calculated, gas phase, atoms numbered as in the SMILES, hydrogens last, ±0.004 eV)

## C[S@@](=O)/C=C\[C@@H](O)OC(F)(F)F

{"conformer": "1", "shape": "C1-S2-C4-C5 -91°; C4-C5-C6-O7 -57°; C5-C6-O7-H19 56°; C5-C6-O8-C9 149°; C6-O8-C9-F10 59°; hydrogen bond O7-H···O3 1.69 Å", "energy_above_the_lowest_ev": 0.000}
{"conformer": "2", "shape": "C1-S2-C4-C5 -92°; C4-C5-C6-O7 -59°; C5-C6-O7-H19 56°; C5-C6-O8-C9 160°; C6-O8-C9-F10 -172°; hydrogen bond O7-H···O3 1.70 Å", "energy_above_the_lowest_ev": 0.002}
{"conformer": "3", "shape": "C1-S2-C4-C5 -106°; C4-C5-C6-O7 57°; C5-C6-O7-H19 -85°; C5-C6-O8-C9 147°; C6-O8-C9-F10 54°; hydrogen bond O7-H···O3 1.83 Å", "energy_above_the_lowest_ev": 0.020}
{"conformer": "4", "shape": "C1-S2-C4-C5 -121°; C4-C5-C6-O7 -34°; C5-C6-O7-H19 53°; C5-C6-O8-C9 140°; C6-O8-C9-F10 -65°; hydrogen bond O7-H···O3 1.69 Å", "energy_above_the_lowest_ev": 0.027}
{"conformer": "5", "shape": "C1-S2-C4-C5 104°; C4-C5-C6-O7 146°; C5-C6-O7-H19 -171°; C5-C6-O8-C9 151°; C6-O8-C9-F10 51°", "energy_above_the_lowest_ev": 0.106}

## C[S@@](=O)/C=C\[C@H](O)OC(F)(F)F

{"conformer": "1", "shape": "C1-S2-C4-C5 -90°; C4-C5-C6-O7 20°; C5-C6-O7-H19 -55°; C5-C6-O8-C9 -141°; C6-O8-C9-F10 65°; hydrogen bond O7-H···O3 1.67 Å", "energy_above_the_lowest_ev": 0.000}
{"conformer": "2", "shape": "C1-S2-C4-C5 -149°; C4-C5-C6-O7 71°; C5-C6-O7-H19 -58°; C5-C6-O8-C9 -97°; C6-O8-C9-F10 -64°; hydrogen bond O7-H···O3 1.78 Å", "energy_above_the_lowest_ev": 0.057}
{"conformer": "3", "shape": "C1-S2-C4-C5 -116°; C4-C5-C6-O7 -68°; C5-C6-O7-H19 83°; C5-C6-O8-C9 -149°; C6-O8-C9-F10 -56°; hydrogen bond O7-H···O3 1.93 Å", "energy_above_the_lowest_ev": 0.076}

## C[S@@](=O)/C=C/[C@@H](O)[N+](=O)[O-]

{"conformer": "1", "shape": "C1-S2-C4-C5 -119°; C4-C5-C6-O7 4°; C5-C6-O7-H17 90°; C5-C6-N8-O9 74°; hydrogen bond O7-H···O10 2.03 Å", "energy_above_the_lowest_ev": 0.000}
{"conformer": "2", "shape": "C1-S2-C4-C5 -119°; C4-C5-C6-O7 -126°; C5-C6-O7-H17 61°; C5-C6-N8-O9 87°", "energy_above_the_lowest_ev": 0.032}
{"conformer": "3", "shape": "C1-S2-C4-C5 -117°; C4-C5-C6-O7 134°; C5-C6-O7-H17 69°; C5-C6-N8-O9 85°", "energy_above_the_lowest_ev": 0.037}
{"conformer": "4", "shape": "C1-S2-C4-C5 115°; C4-C5-C6-O7 122°; C5-C6-O7-H17 76°; C5-C6-N8-O9 -91°", "energy_above_the_lowest_ev": 0.160}

## C[S@@](=O)/C=C/[C@H](O)[N+](=O)[O-]

{"conformer": "1", "shape": "C1-S2-C4-C5 -118°; C4-C5-C6-O7 -4°; C5-C6-O7-H17 -85°; C5-C6-N8-O9 100°; hydrogen bond O7-H···O9 2.07 Å", "energy_above_the_lowest_ev": 0.000}
{"conformer": "2", "shape": "C1-S2-C4-C5 -118°; C4-C5-C6-O7 -131°; C5-C6-O7-H17 -70°; C5-C6-N8-O9 -86°", "energy_above_the_lowest_ev": 0.049}
{"conformer": "3", "shape": "C1-S2-C4-C5 119°; C4-C5-C6-O7 -7°; C5-C6-O7-H17 -80°; C5-C6-N8-O9 102°", "energy_above_the_lowest_ev": 0.105}

## C[S@@](=O)/C=C\[C@H](O)[N+](=O)[O-]

{"conformer": "1", "shape": "C1-S2-C4-C5 -88°; C4-C5-C6-O7 16°; C5-C6-O7-H17 -53°; C5-C6-N8-O9 -67°; hydrogen bond O7-H···O3 1.66 Å", "energy_above_the_lowest_ev": 0.000}
{"conformer": "2", "shape": "C1-S2-C4-C5 -110°; C4-C5-C6-O7 -153°; C5-C6-O7-H17 -165°; C5-C6-N8-O9 146°", "energy_above_the_lowest_ev": 0.025}

## CS[C@@H](O)/C=C/C(N)=O

{"conformer": "1", "shape": "C1-S2-C3-O4 -67°; S2-C3-O4-H14 -46°; S2-C3-C5-C6 -117°; C5-C6-C7-N8 178°; C6-C7-N8-H17 -174°", "energy_above_the_lowest_ev": 0.000}
{"conformer": "2", "shape": "C1-S2-C3-O4 66°; S2-C3-O4-H14 48°; S2-C3-C5-C6 -125°; C5-C6-C7-N8 -180°; C6-C7-N8-H17 -178°", "energy_above_the_lowest_ev": 0.051}
{"conformer": "3", "shape": "C1-S2-C3-O4 -65°; S2-C3-O4-H14 -47°; S2-C3-C5-C6 -115°; C5-C6-C7-N8 25°; C6-C7-N8-H17 172°", "energy_above_the_lowest_ev": 0.075}
{"conformer": "4", "shape": "C1-S2-C3-O4 -66°; S2-C3-O4-H14 -47°; S2-C3-C5-C6 102°; C5-C6-C7-N8 -178°; C6-C7-N8-H17 2°", "energy_above_the_lowest_ev": 0.100}
{"conformer": "5", "shape": "C1-S2-C3-O4 64°; S2-C3-O4-H14 53°; S2-C3-C5-C6 -127°; C5-C6-C7-N8 -25°; C6-C7-N8-H17 -173°", "energy_above_the_lowest_ev": 0.105}